# Reaction enthalpies from bond strengths, calculated (gas phase, 298.15 K, bond dissociation enthalpies in kJ/mol, ±2 kJ/mol)

C=CCc1cccc(CCl)c1 + OO -> Oc1cccc(CCl)c1 + C=CCO; broken C-C in C=CCc1cccc(CCl)c1 370, O-O in OO 210; formed C-O in Oc1cccc(CCl)c1 467, C-O in C=CCO 331; ΔH 580 - 798 = -218 kJ/mol

CC(=CO)C1CC1 + C -> COC=C(C)C1CC1 + [H][H]; broken O-H in CC(=CO)C1CC1 327, C-H in C 438; formed O-C in COC=C(C)C1CC1 227, H-H in [H][H] 435; ΔH 765 - 662 = 103 kJ/mol